Effects of one substituent, calculated (isolated molecules, 298.15 K, machine-learned potential, ±0.6 kcal/mol):

Bond dissociation enthalpy:

substituent,molecule,product,bond dissociation enthalpy (kcal/mol)
dimethylamino,CN(C)c1nccc(S(C)(=O)=O)n1,CN(C)c1n[c]cc(S(C)(=O)=O)n1 + [H],106.1
tert-butyl,CC(C)(C)c1nccc(S(C)(=O)=O)n1,CC(C)(C)c1n[c]cc(S(C)(=O)=O)n1 + [H],106.4
phenyl,CS(=O)(=O)c1ccnc(-c2ccccc2)n1,CS(=O)(=O)c1c[c]nc(-c2ccccc2)n1 + [H],106.7
isopropyl,CC(C)c1nccc(S(C)(=O)=O)n1,CC(C)c1n[c]cc(S(C)(=O)=O)n1 + [H],106.7
cyclopropyl,CS(=O)(=O)c1ccnc(C2CC2)n1,CS(=O)(=O)c1c[c]nc(C2CC2)n1 + [H],106.7
methyl,Cc1nccc(S(C)(=O)=O)n1,Cc1n[c]cc(S(C)(=O)=O)n1 + [H],106.8
ethyl,CCc1nccc(S(C)(=O)=O)n1,CCc1n[c]cc(S(C)(=O)=O)n1 + [H],106.8
vinyl,C=Cc1nccc(S(C)(=O)=O)n1,C=Cc1n[c]cc(S(C)(=O)=O)n1 + [H],106.8
amino,CS(=O)(=O)c1ccnc(N)n1,CS(=O)(=O)c1c[c]nc(N)n1 + [H],107.0
aminomethyl,CS(=O)(=O)c1ccnc(CN)n1,CS(=O)(=O)c1c[c]nc(CN)n1 + [H],107.0
methylthio,CSc1nccc(S(C)(=O)=O)n1,CSc1n[c]cc(S(C)(=O)=O)n1 + [H],107.1
benzyl,CS(=O)(=O)c1ccnc(Cc2ccccc2)n1,CS(=O)(=O)c1c[c]nc(Cc2ccccc2)n1 + [H],107.1
methoxy,COc1nccc(S(C)(=O)=O)n1,COc1n[c]cc(S(C)(=O)=O)n1 + [H],107.3
acetamido,CC(=O)Nc1nccc(S(C)(=O)=O)n1,CC(=O)Nc1n[c]cc(S(C)(=O)=O)n1 + [H],107.4
H,CS(=O)(=O)c1ccncn1,CS(=O)(=O)c1c[c]ncn1 + [H],107.4
ethynyl,C#Cc1nccc(S(C)(=O)=O)n1,C#Cc1n[c]cc(S(C)(=O)=O)n1 + [H],107.5
mercapto,CS(=O)(=O)c1ccnc(S)n1,CS(=O)(=O)c1c[c]nc(S)n1 + [H],107.6
methoxycarbonyl,COC(=O)c1nccc(S(C)(=O)=O)n1,COC(=O)c1n[c]cc(S(C)(=O)=O)n1 + [H],107.7
hydroxymethyl,CS(=O)(=O)c1ccnc(CO)n1,CS(=O)(=O)c1c[c]nc(CO)n1 + [H],107.7
hydroxy,CS(=O)(=O)c1ccnc(O)n1,CS(=O)(=O)c1c[c]nc(O)n1 + [H],107.8
acetyl,CC(=O)c1nccc(S(C)(=O)=O)n1,CC(=O)c1n[c]cc(S(C)(=O)=O)n1 + [H],107.8
bromo,CS(=O)(=O)c1ccnc(Br)n1,CS(=O)(=O)c1c[c]nc(Br)n1 + [H],108.1
carbamoyl,CS(=O)(=O)c1ccnc(C(N)=O)n1,CS(=O)(=O)c1c[c]nc(C(N)=O)n1 + [H],108.2
chloro,CS(=O)(=O)c1ccnc(Cl)n1,CS(=O)(=O)c1c[c]nc(Cl)n1 + [H],108.2
acetoxy,CC(=O)Oc1nccc(S(C)(=O)=O)n1,CC(=O)Oc1n[c]cc(S(C)(=O)=O)n1 + [H],108.2
formyl,CS(=O)(=O)c1ccnc(C=O)n1,CS(=O)(=O)c1c[c]nc(C=O)n1 + [H],108.2
trifluoromethyl,CS(=O)(=O)c1ccnc(C(F)(F)F)n1,CS(=O)(=O)c1c[c]nc(C(F)(F)F)n1 + [H],108.4
cyano,CS(=O)(=O)c1ccnc(C#N)n1,CS(=O)(=O)c1c[c]nc(C#N)n1 + [H],108.7
fluoro,CS(=O)(=O)c1ccnc(F)n1,CS(=O)(=O)c1c[c]nc(F)n1 + [H],108.7
methylsulfonyl,CS(=O)(=O)c1ccnc(S(C)(=O)=O)n1,CS(=O)(=O)c1c[c]nc(S(C)(=O)=O)n1 + [H],108.9
nitro,CS(=O)(=O)c1ccnc([N+](=O)[O-])n1,CS(=O)(=O)c1c[c]nc([N+](=O)[O-])n1 + [H],109.0
carboxy,CS(=O)(=O)c1ccnc(C(=O)O)n1,CS(=O)(=O)c1c[c]nc(C(=O)O)n1 + [H],109.4

Deprotonation enthalpy:

substituent,molecule,product,deprotonation enthalpy (kcal/mol)
nitro,CS(=O)(=O)CCCCC[N+](=O)[O-],CS(=O)(=O)CCCC[CH-][N+](=O)[O-],345.0
acetyl,CC(=O)CCCCCS(C)(=O)=O,CC(=O)[CH-]CCCCS(C)(=O)=O,347.9
formyl,CS(=O)(=O)CCCCCC=O,CS(=O)(=O)CCCC[CH-]C=O,349.5
carboxy,CS(=O)(=O)CCCCCC(=O)O,CS(=O)(=O)CCCC[CH-]C(=O)O,355.6
methoxycarbonyl,COC(=O)CCCCCS(C)(=O)=O,COC(=O)[CH-]CCCCS(C)(=O)=O,360.1
cyano,CS(=O)(=O)CCCCCC#N,CS(=O)(=O)CCCC[CH-]C#N,364.8
carbamoyl,CS(=O)(=O)CCCCCC(N)=O,CS(=O)(=O)CCCC[CH-]C(N)=O,366.3

Loss of hydrogen from the alcohol:

substituent,molecule,product,reaction enthalpy (kcal/mol)
amino,NC(O)C(=O)OCC(F)(F)F,NC(=O)C(=O)OCC(F)(F)F + [H][H],5.2
dimethylamino,CN(C)C(O)C(=O)OCC(F)(F)F,CN(C)C(=O)C(=O)OCC(F)(F)F + [H][H],6.8
hydroxy,O=C(OCC(F)(F)F)C(O)O,O=C(O)C(=O)OCC(F)(F)F + [H][H],8.9
methoxy,COC(O)C(=O)OCC(F)(F)F,COC(=O)C(=O)OCC(F)(F)F + [H][H],9.3
acetamido,CC(=O)NC(O)C(=O)OCC(F)(F)F,CC(=O)NC(=O)C(=O)OCC(F)(F)F + [H][H],13.1
methylthio,CSC(O)C(=O)OCC(F)(F)F,CSC(=O)C(=O)OCC(F)(F)F + [H][H],14.5
mercapto,O=C(OCC(F)(F)F)C(O)S,O=C(S)C(=O)OCC(F)(F)F + [H][H],16.0
fluoro,O=C(OCC(F)(F)F)C(O)F,O=C(F)C(=O)OCC(F)(F)F + [H][H],17.1
cyclopropyl,O=C(OCC(F)(F)F)C(O)C1CC1,O=C(OCC(F)(F)F)C(=O)C1CC1 + [H][H],19.2
acetoxy,CC(=O)OC(O)C(=O)OCC(F)(F)F,CC(=O)OC(=O)C(=O)OCC(F)(F)F + [H][H],19.5
phenyl,O=C(OCC(F)(F)F)C(O)c1ccccc1,O=C(OCC(F)(F)F)C(=O)c1ccccc1 + [H][H],20.4
chloro,O=C(OCC(F)(F)F)C(O)Cl,O=C(Cl)C(=O)OCC(F)(F)F + [H][H],20.7
vinyl,C=CC(O)C(=O)OCC(F)(F)F,C=CC(=O)C(=O)OCC(F)(F)F + [H][H],20.9
bromo,O=C(OCC(F)(F)F)C(O)Br,O=C(Br)C(=O)OCC(F)(F)F + [H][H],21.7
methyl,CC(O)C(=O)OCC(F)(F)F,CC(=O)C(=O)OCC(F)(F)F + [H][H],21.8
ethyl,CCC(O)C(=O)OCC(F)(F)F,CCC(=O)C(=O)OCC(F)(F)F + [H][H],21.9
tert-butyl,CC(C)(C)C(O)C(=O)OCC(F)(F)F,CC(C)(C)C(=O)C(=O)OCC(F)(F)F + [H][H],22.6
isopropyl,CC(C)C(O)C(=O)OCC(F)(F)F,CC(C)C(=O)C(=O)OCC(F)(F)F + [H][H],22.7
ethynyl,C#CC(O)C(=O)OCC(F)(F)F,C#CC(=O)C(=O)OCC(F)(F)F + [H][H],23.0
benzyl,O=C(OCC(F)(F)F)C(O)Cc1ccccc1,O=C(Cc1ccccc1)C(=O)OCC(F)(F)F + [H][H],23.7
aminomethyl,NCC(O)C(=O)OCC(F)(F)F,NCC(=O)C(=O)OCC(F)(F)F + [H][H],23.8
H,O=C(CO)OCC(F)(F)F,O=CC(=O)OCC(F)(F)F + [H][H],26.6
carbamoyl,NC(=O)C(O)C(=O)OCC(F)(F)F,NC(=O)C(=O)C(=O)OCC(F)(F)F + [H][H],27.2
cyano,N#CC(O)C(=O)OCC(F)(F)F,N#CC(=O)C(=O)OCC(F)(F)F + [H][H],27.4
acetyl,CC(=O)C(O)C(=O)OCC(F)(F)F,CC(=O)C(=O)C(=O)OCC(F)(F)F + [H][H],27.6
formyl,O=CC(O)C(=O)OCC(F)(F)F,O=CC(=O)C(=O)OCC(F)(F)F + [H][H],28.3
carboxy,O=C(O)C(O)C(=O)OCC(F)(F)F,O=C(O)C(=O)C(=O)OCC(F)(F)F + [H][H],28.8
methoxycarbonyl,COC(=O)C(O)C(=O)OCC(F)(F)F,COC(=O)C(=O)C(=O)OCC(F)(F)F + [H][H],29.3
nitro,O=C(OCC(F)(F)F)C(O)[N+](=O)[O-],O=C(OCC(F)(F)F)C(=O)[N+](=O)[O-] + [H][H],29.3
methylsulfonyl,CS(=O)(=O)C(O)C(=O)OCC(F)(F)F,CS(=O)(=O)C(=O)C(=O)OCC(F)(F)F + [H][H],31.1
trifluoromethyl,O=C(OCC(F)(F)F)C(O)C(F)(F)F,O=C(OCC(F)(F)F)C(=O)C(F)(F)F + [H][H],31.2